Computed conformers (gas phase, atoms numbered as in the SMILES, hydrogens last, from a machine-learned potential, ±0.1 kcal/mol):

N#CCSCB(O)O

conformer,shape,energy above the lowest (kcal/mol)
1,C2-C3-S4-C5 57°; C3-S4-C5-B6 -85°; S4-C5-B6-O7 -21°; C5-B6-O7-H13 9°; C5-B6-O8-H14 179°,0.00
2,C2-C3-S4-C5 59°; C3-S4-C5-B6 164°; S4-C5-B6-O7 150°; C5-B6-O7-H13 -4°; C5-B6-O8-H14 2°,2.36
3,C2-C3-S4-C5 78°; C3-S4-C5-B6 -52°; S4-C5-B6-O7 -80°; C5-B6-O7-H13 170°; C5-B6-O8-H14 -171°,3.00
4,C2-C3-S4-C5 -61°; C3-S4-C5-B6 -75°; S4-C5-B6-O7 74°; C5-B6-O7-H13 -179°; C5-B6-O8-H14 177°,3.10

C1CC([C@@H]2CO2)C1

conformer,shape,energy above the lowest (kcal/mol)
1,C2-C3-C4-C5 29°,0.00
2,C2-C3-C4-C5 155°,0.81
3,C2-C3-C4-C5 42°,1.08
4,C2-C3-C4-C5 155°,1.46
5,C2-C3-C4-C5 -84°,1.53

O=C(c1ccccn1)[C@@H]1CCSCO1

conformer,shape,energy above the lowest (kcal/mol)
1,O1-C2-C3-C4 18°; O1-C2-C9-C10 7°; C2 on C9 equatorial,0.00
2,O1-C2-C3-C4 -1°; O1-C2-C9-C10 101°; C2 on C9 equatorial,0.09
3,O1-C2-C3-C4 -24°; O1-C2-C9-C10 -101°; C2 on C9 equatorial,1.95
4,O1-C2-C3-C4 -2°; O1-C2-C9-C10 104°,2.97

O[C@@H]1N[C@H]1Br

conformer,shape,energy above the lowest (kcal/mol)
1,H6-O1-C2-N3 9°,0.00
2,H6-O1-C2-N3 -94°,1.87

COC(=O)c1c[nH]c2cc(C=O)ccc12

conformer,shape,energy above the lowest (kcal/mol)
1,C1-O2-C3-O4 0°; O2-C3-C5-C6 0°; C9-C10-C11-O12 0°,0.00
2,C1-O2-C3-O4 0°; O2-C3-C5-C6 -180°; C9-C10-C11-O12 0°,0.32
3,C1-O2-C3-O4 0°; O2-C3-C5-C6 0°; C9-C10-C11-O12 180°,0.54
4,C1-O2-C3-O4 0°; O2-C3-C5-C6 -179°; C9-C10-C11-O12 -179°,0.70

O=CN1CCO[C@@H]([N+](=O)[O-])C1

conformer,shape,energy above the lowest (kcal/mol)
1,O1-C2-N3-C4 174°; O6-C7-N8-O9 -172°,0.00
2,O1-C2-N3-C4 -2°; O6-C7-N8-O9 -169°,2.13
3,O1-C2-N3-C4 168°; O6-C7-N8-O9 23°,2.84